Calculated electron affinities of radicals (isolated molecules, 298.15 K, ±0.03 eV):

radical	anion	electron affinity (eV)
O=C([N]C1CCSc2[nH]ncc21)C12CCSC1CCCCOC2	O=C([N-]C1CCSc2[nH]ncc21)C12CCSC1CCCCOC2	3.248
O=C(NC1CCSC2=C1C=N[N]2)C12CCSC1CCCCOC2	O=C(NC1CCSc2[n-]ncc21)C12CCSC1CCCCOC2	2.891
C=COC(=O)[CH]Cc1ccccc1	C=COC(=O)[CH-]Cc1ccccc1	2.173